Isomers of C5H10BNO2, computed (gas phase, 298.15 K, machine-learned potential, ±0.4 kcal/mol)

{"isomer": "C=C(/C=C\\CN)B(O)O", "delta_h_relative_to_the_lowest_isomer_listed_kcal_per_mol": 0.0}
{"isomer": "OB(O)[N@]1C[C@@H]1C1CC1", "delta_h_relative_to_the_lowest_isomer_listed_kcal_per_mol": 6.5}
{"isomer": "C=CC[C@H]1N[C@H]1B(O)O", "delta_h_relative_to_the_lowest_isomer_listed_kcal_per_mol": 12.0}